## Conformers (computed, gas phase, atoms numbered as in the SMILES, hydrogens last, ±0.4 kJ/mol)

### C[Si](C)(C)[C@@H](CO)c1cc[nH]c1

| conformer | shape | energy above the lowest (kJ/mol) |
| --- | --- | --- |
| 1 | C1-Si2-C5-C6 -179°; Si2-C5-C6-O7 -174°; C5-C6-O7-H25 -49°; Si2-C5-C8-C9 -72° | 0.00 |
| 2 | C1-Si2-C5-C6 59°; Si2-C5-C6-O7 -176°; C5-C6-O7-H25 -48°; Si2-C5-C8-C9 91° | 1.41 |
| 3 | C1-Si2-C5-C6 -77°; Si2-C5-C6-O7 60°; C5-C6-O7-H25 -72°; Si2-C5-C8-C9 86° | 10.22 |
| 4 | C1-Si2-C5-C6 -56°; Si2-C5-C6-O7 -168°; C5-C6-O7-H25 -176°; Si2-C5-C8-C9 96° | 14.15 |

### CC(C)[C@@H]1C[C@@H](Cl)CCc2ncccc21

| conformer | shape | energy above the lowest (kJ/mol) |
| --- | --- | --- |
| 1 | C1-C2-C4-C5 -175° | 0.00 |
| 2 | C1-C2-C4-C5 45° | 4.61 |
| 3 | C1-C2-C4-C5 -172° | 11.07 |
| 4 | C1-C2-C4-C5 -175° | 13.92 |
| 5 | C1-C2-C4-C5 -67° | 17.55 |

### C#C[C@@H](O)c1nc(C(F)F)no1

| conformer | shape | energy above the lowest (kJ/mol) |
| --- | --- | --- |
| 1 | C2-C3-O4-H15 75°; C2-C3-C5-N6 -96°; N6-C7-C8-F9 -59° | 0.00 |
| 2 | C2-C3-O4-H15 69°; C2-C3-C5-N6 -91°; N6-C7-C8-F9 -174° | 5.12 |
| 3 | C2-C3-O4-H15 -38°; C2-C3-C5-N6 111°; N6-C7-C8-F9 58° | 6.63 |

### CC(=O)OC/C=C/C(=O)CC(=O)O

| conformer | shape | energy above the lowest (kJ/mol) |
| --- | --- | --- |
| 1 | C1-C2-O4-C5 -179°; C2-O4-C5-C6 -177°; O4-C5-C6-C7 1°; C6-C7-C8-O9 1°; C7-C8-C10-C11 173°; hydrogen bond O13-H···O9 1.72 Å | 0.00 |
| 2 | C1-C2-O4-C5 180°; C2-O4-C5-C6 -178°; O4-C5-C6-C7 -1°; C6-C7-C8-O9 175°; C7-C8-C10-C11 -65° | 2.28 |
| 3 | C1-C2-O4-C5 177°; C2-O4-C5-C6 -82°; O4-C5-C6-C7 114°; C6-C7-C8-O9 -4°; C7-C8-C10-C11 177°; hydrogen bond O13-H···O9 1.72 Å | 3.49 |
| 4 | C1-C2-O4-C5 179°; C2-O4-C5-C6 -179°; O4-C5-C6-C7 2°; C6-C7-C8-O9 -3°; C7-C8-C10-C11 66° | 4.52 |
| 5 | C1-C2-O4-C5 180°; C2-O4-C5-C6 179°; O4-C5-C6-C7 0°; C6-C7-C8-O9 -180°; C7-C8-C10-C11 -77° | 6.04 |

### CC(=O)OC/C=C\C(=O)CC(=O)O

| conformer | shape | energy above the lowest (kJ/mol) |
| --- | --- | --- |
| 1 | C1-C2-O4-C5 -179°; C2-O4-C5-C6 -74°; O4-C5-C6-C7 -180°; C6-C7-C8-O9 5°; C7-C8-C10-C11 -65° | 0.00 |
| 2 | C1-C2-O4-C5 180°; C2-O4-C5-C6 -79°; O4-C5-C6-C7 127°; C6-C7-C8-O9 39°; C7-C8-C10-C11 64° | 1.23 |
| 3 | C1-C2-O4-C5 178°; C2-O4-C5-C6 78°; O4-C5-C6-C7 164°; C6-C7-C8-O9 10°; C7-C8-C10-C11 -65° | 1.37 |
| 4 | C1-C2-O4-C5 -180°; C2-O4-C5-C6 180°; O4-C5-C6-C7 175°; C6-C7-C8-O9 5°; C7-C8-C10-C11 -66° | 1.74 |

### CP(C)[C@@H]1CC[C@@H]([N+](=O)[O-])C1=O

| conformer | shape | energy above the lowest (kJ/mol) |
| --- | --- | --- |
| 1 | C1-P2-C4-C5 -178°; C6-C7-N8-O9 41° | 0.00 |
| 2 | C1-P2-C4-C5 -76°; C6-C7-N8-O9 65° | 0.08 |
| 3 | C1-P2-C4-C5 -172°; C6-C7-N8-O9 50° | 0.95 |
| 4 | C1-P2-C4-C5 -65°; C6-C7-N8-O9 45° | 1.12 |
| 5 | C1-P2-C4-C5 -40°; C6-C7-N8-O9 46° | 9.28 |